Geometry, computed (isolated molecules, Å, at the energy minimum)

CO[C@@H](O)C(=O)CO, C4H8O4:

16
C4H8O4
O 0.5178 0.6671 0.8576
H 2.5893 0.6643 0.8943
H -0.5527 -1.8847 1.2720
C 1.7402 0.8168 1.5655
C -0.8971 -0.5222 -0.5356
O 0.3751 -1.6418 1.1564
O -1.8031 -1.2837 -0.2782
H -2.7606 -0.2711 -1.8179
C 0.4061 -0.5918 0.2567
C -1.0377 0.5255 -1.6020
O -2.2632 0.4221 -2.2679
H -0.9237 1.4999 -1.1195
H 1.7567 1.8318 1.9475
H 1.2605 -0.7551 -0.4117
H -0.2073 0.4147 -2.3065
H 1.7994 0.1082 2.3893

Rotational constants (GHz): 3.783, 1.280, 1.013

CO[C@@H](O)C(=O)C[SiH3], C4H10O3Si:

18
C4H10O3Si
C 0.0651 -0.3911 -1.1835
O -0.6804 -0.8039 -2.2686
C -0.1500 1.1017 -0.9122
H -0.6185 -2.8962 -0.7428
O -0.9893 1.6910 -1.5582
O -0.3154 -0.9965 0.0250
H 1.6738 1.3888 0.1459
H -1.3415 -0.1110 -2.4133
Si -0.0209 1.2702 1.9164
H 0.5928 2.8003 0.0827
H -0.3807 -2.7559 1.0152
H 1.1187 -0.6170 -1.3875
H -1.4815 1.0983 1.8801
H 0.6395 0.0711 2.4536
C -0.0603 -2.3922 0.0442
C 0.6338 1.7180 0.1920
H 1.0077 -2.5871 -0.0843
H 0.3071 2.4113 2.7954

Rotational constants (GHz): 2.154, 1.364, 0.916